## Proton affinities (computed, isolated molecules, 298.15 K, from a machine-learned potential, ±1.8 kJ/mol)

### NC(O)COC(F)(F)F

| ion formed | atom | proton affinity (kJ/mol) |
| --- | --- | --- |
| [NH3+]C(O)COC(F)(F)F | N | 870.2 |

### NC(O)CS

| ion formed | atom | proton affinity (kJ/mol) |
| --- | --- | --- |
| [NH3+]C(O)CS | N | 895.8 |
| NC(O)C[SH2+] | S | 802.9 |

### NCC(N)(O)CF

| ion formed | atom | proton affinity (kJ/mol) |
| --- | --- | --- |
| NC(O)(C[NH3+])CF | N | 930.1 |
| NCC([NH3+])(O)CF | N | 921.8 |

### NCC(N)(O)CO

| ion formed | atom | proton affinity (kJ/mol) |
| --- | --- | --- |
| NC(O)(C[NH3+])CO | N | 945.9 |
| NCC([NH3+])(O)CO | N | 941.7 |